**Conformers, calculated (gas phase, atoms numbered as in the SMILES, hydrogens last, ±0.1 kcal/mol)**

**C/C=N\CC(F)(F)F**

conformer	shape	ΔE (kcal/mol)
1	C2-N3-C4-C5 180°; N3-C4-C5-F6 -180°	0.00
2	C2-N3-C4-C5 -96°; N3-C4-C5-F6 63°	0.41

**C[Si](C)(C)/C=C/[C@H]1C[C@H]1c1ccc(Cl)cc1**

conformer	shape	ΔE (kcal/mol)
1	C1-Si2-C5-C6 -120°; C5-C6-C7-C8 152°; C8-C9-C10-C11 -36°	0.00
2	C1-Si2-C5-C6 115°; C5-C6-C7-C8 4°; C8-C9-C10-C11 -27°	0.75
3	C1-Si2-C5-C6 119°; C5-C6-C7-C8 0°; C8-C9-C10-C11 -31°	0.77
4	C1-Si2-C5-C6 -121°; C5-C6-C7-C8 4°; C8-C9-C10-C11 -25°	0.77
5	C1-Si2-C5-C6 59°; C5-C6-C7-C8 151°; C8-C9-C10-C11 -47°	1.12

**C[Si](C)(C)/C=C\[C@H]1C[C@H]1c1ccc(Cl)cc1**

conformer	shape	ΔE (kcal/mol)
1	C1-Si2-C5-C6 175°; C5-C6-C7-C8 156°; C8-C9-C10-C11 142°	0.00
2	C1-Si2-C5-C6 -64°; C5-C6-C7-C8 152°; C8-C9-C10-C11 145°	0.00
3	C1-Si2-C5-C6 7°; C5-C6-C7-C8 151°; C8-C9-C10-C11 147°	0.80
4	C1-Si2-C5-C6 -16°; C5-C6-C7-C8 -148°; C8-C9-C10-C11 -153°	0.89

**C[Si](C)(C)/C=C\[C@H]1C[C@@H]1c1ccc(Cl)cc1**

conformer	shape	ΔE (kcal/mol)
1	C1-Si2-C5-C6 -65°; C5-C6-C7-C8 160°; C8-C9-C10-C11 -27°	0.00
2	C1-Si2-C5-C6 -62°; C5-C6-C7-C8 151°; C8-C9-C10-C11 33°	0.60
3	C1-Si2-C5-C6 -64°; C5-C6-C7-C8 151°; C8-C9-C10-C11 39°	0.62
4	C1-Si2-C5-C6 -42°; C5-C6-C7-C8 -163°; C8-C9-C10-C11 -30°	1.31
5	C1-Si2-C5-C6 -125°; C5-C6-C7-C8 153°; C8-C9-C10-C11 41°	1.54

**NN[C@H]1CCC[C@@H](O)CC1**

conformer	shape	ΔE (kcal/mol)
1	H11-N1-N2-C3 157°; N1-N2-C3-C4 162°; C6-C7-O8-H22 178°	0.00
2	H11-N1-N2-C3 -29°; N1-N2-C3-C4 161°; C6-C7-O8-H22 -174°	0.13
3	H11-N1-N2-C3 -87°; N1-N2-C3-C4 70°; C6-C7-O8-H22 57°	0.83
4	H11-N1-N2-C3 154°; N1-N2-C3-C4 163°; C6-C7-O8-H22 -47°	0.88
5	H11-N1-N2-C3 -86°; N1-N2-C3-C4 168°; C6-C7-O8-H22 171°	1.10

**CC(=O)N[C@H]1C[C@H]1c1ccc(C)cc1**

conformer	shape	ΔE (kcal/mol)
1	C1-C2-N4-C5 174°; C2-N4-C5-C6 -157°; C6-C7-C8-C9 -36°	0.00
2	C1-C2-N4-C5 177°; C2-N4-C5-C6 -158°; C6-C7-C8-C9 -36°	0.02
3	C1-C2-N4-C5 179°; C2-N4-C5-C6 88°; C6-C7-C8-C9 -30°	0.50
4	C1-C2-N4-C5 -1°; C2-N4-C5-C6 79°; C6-C7-C8-C9 150°	1.86